Calculated positions (Å) and forces (eV/Å, ±0.009), distorted molecules. Atoms in the order of the SMILES, hydrogens last

**CO/C(C[N+](=O)[O-])=N/CN**

Energy above the relaxed shape: 1.02 eV

| atom | x (Å) | y (Å) | z (Å) | Fx (eV/Å) | Fy (eV/Å) | Fz (eV/Å) |
| --- | --- | --- | --- | --- | --- | --- |
| C1 | -0.56 | -0.43 | 2.55 | 0.48 | 1.70 | 1.43 |
| O2 | 0.47 | -0.66 | 1.59 | 1.21 | -0.22 | 5.69 |
| C3 | 0.18 | -0.59 | 0.38 | -1.95 | 1.45 | -4.75 |
| C4 | 1.48 | -0.72 | -0.39 | -0.70 | 0.17 | -1.95 |
| N5 | 2.21 | 0.63 | -0.56 | -6.76 | -0.83 | -0.03 |
| O6 | 3.33 | 0.63 | -0.33 | 5.89 | 0.57 | 0.76 |
| O7 | 1.48 | 1.57 | -0.86 | 0.71 | -0.17 | -0.10 |
| N8 | -1.01 | -0.30 | -0.05 | 2.58 | -0.74 | 2.09 |
| C9 | -1.24 | -0.09 | -1.41 | -0.08 | 0.60 | -2.50 |
| N10 | -1.58 | 1.30 | -1.75 | -2.60 | -1.09 | 0.71 |
| H11 | -1.02 | 0.58 | 2.43 | 0.45 | -0.73 | -0.23 |
| H12 | -0.15 | -0.46 | 3.62 | -0.20 | -0.36 | -1.92 |
| H13 | -1.31 | -1.15 | 2.38 | -1.08 | -0.91 | 0.14 |
| H14 | 2.17 | -1.42 | 0.07 | 0.07 | 0.09 | 0.06 |
| H15 | 1.27 | -0.99 | -1.44 | 0.26 | -0.14 | 0.62 |
| H16 | -0.43 | -0.36 | -2.15 | -0.70 | -0.11 | 0.90 |
| H17 | -2.15 | -0.60 | -1.62 | -0.47 | -0.96 | -0.64 |
| H18 | -0.80 | 1.82 | -1.50 | 1.46 | 1.62 | 0.65 |
| H19 | -2.40 | 1.54 | -1.13 | 1.44 | 0.04 | -0.96 |

**C=C[C@H](S/C=C/c1ccco1)C1CCC1**

Energy above the relaxed shape: 5.39 eV

| atom | x (Å) | y (Å) | z (Å) | Fx (eV/Å) | Fy (eV/Å) | Fz (eV/Å) |
| --- | --- | --- | --- | --- | --- | --- |
| C1 | 2.06 | -1.54 | -0.83 | -4.97 | -6.42 | 8.90 |
| C2 | 0.71 | -1.87 | -0.03 | 15.37 | -1.94 | -2.20 |
| C3 | -0.28 | -1.23 | -0.44 | -13.95 | 5.46 | -3.92 |
| S4 | -1.12 | -0.19 | 0.89 | 1.13 | 0.89 | -0.25 |
| C5 | 0.12 | 1.10 | 0.89 | -1.14 | -0.29 | 1.94 |
| C6 | 0.23 | 2.00 | 1.91 | 1.69 | -1.53 | -4.15 |
| C7 | 1.15 | 3.03 | 1.96 | 4.31 | 4.57 | 0.63 |
| C8 | 1.38 | 4.22 | 2.85 | -2.77 | -4.80 | -2.24 |
| C9 | 2.45 | 4.87 | 2.25 | 1.09 | -0.56 | -0.84 |
| C10 | 2.98 | 4.17 | 1.15 | -2.74 | 0.14 | 2.82 |
| O11 | 2.21 | 3.07 | 0.99 | -1.83 | -0.79 | 0.58 |
| C12 | -1.57 | -2.29 | -0.72 | 3.14 | 1.91 | -0.73 |
| C13 | -2.87 | -1.84 | -1.32 | -1.98 | 5.10 | -0.14 |
| C14 | -2.87 | -2.97 | -2.23 | 1.12 | -1.70 | -2.16 |
| C15 | -1.26 | -3.13 | -1.97 | -2.30 | -1.35 | -1.10 |
| H16 | 1.99 | -0.90 | -1.53 | -0.16 | 4.06 | -4.67 |
| H17 | 2.90 | -2.10 | -0.46 | 0.41 | 0.26 | -0.47 |
| H18 | 0.63 | -2.46 | 0.78 | 0.46 | -1.86 | 2.09 |
| H19 | -0.26 | -0.55 | -1.32 | 0.38 | -0.75 | 0.56 |
| H20 | 0.82 | 1.02 | 0.10 | 0.68 | 0.11 | -0.64 |
| H21 | -0.48 | 2.05 | 2.60 | -3.12 | -0.07 | 3.25 |
| H22 | 0.62 | 4.32 | 3.68 | 1.62 | 0.63 | -1.03 |
| H23 | 2.87 | 5.70 | 2.70 | 0.98 | 1.78 | 0.42 |
| H24 | 3.77 | 4.29 | 0.47 | 0.63 | 0.26 | -0.37 |
| H25 | -1.77 | -2.87 | 0.13 | 0.25 | -0.88 | 1.14 |
| H26 | -2.76 | -0.80 | -1.90 | 0.05 | -2.16 | 1.12 |
| H27 | -3.85 | -1.69 | -0.75 | 1.51 | -0.24 | 0.00 |
| H28 | -3.20 | -2.77 | -3.25 | 0.20 | -0.15 | 0.13 |
| H29 | -3.44 | -3.79 | -1.85 | -0.20 | -0.70 | 0.28 |
| H30 | -0.78 | -2.72 | -2.86 | 0.30 | 0.63 | 0.79 |
| H31 | -0.88 | -4.16 | -1.86 | -0.17 | 0.38 | 0.25 |

**FC(F)(F)Cc1cccc(-c2ccco2)c1**

Energy above the relaxed shape: 1.79 eV

| atom | x (Å) | y (Å) | z (Å) | Fx (eV/Å) | Fy (eV/Å) | Fz (eV/Å) |
| --- | --- | --- | --- | --- | --- | --- |
| F1 | -4.77 | 1.12 | 0.51 | 1.47 | -0.66 | -0.62 |
| C2 | -3.43 | 1.15 | 0.04 | -2.80 | 1.62 | 1.23 |
| F3 | -3.36 | 2.41 | -0.42 | 0.67 | -0.28 | -0.50 |
| F4 | -3.33 | 0.30 | -0.96 | 0.20 | 0.16 | 0.30 |
| C5 | -2.54 | 0.93 | 1.22 | 2.66 | -4.18 | -3.98 |
| C6 | -1.00 | 1.01 | 0.77 | -5.39 | -1.87 | 1.60 |
| C7 | -0.40 | 2.17 | 0.93 | 4.18 | 1.13 | -1.68 |
| C8 | 0.97 | 2.21 | 0.47 | -2.83 | 3.36 | 1.96 |
| C9 | 1.58 | 1.12 | 0.05 | 3.65 | -2.22 | -1.80 |
| C10 | 0.94 | -0.09 | -0.04 | -2.52 | -0.48 | 0.11 |
| C11 | 1.57 | -1.25 | -0.59 | 3.72 | 0.55 | 0.35 |
| C12 | 2.89 | -1.55 | -0.92 | 0.87 | 3.04 | 0.24 |
| C13 | 2.90 | -2.92 | -1.27 | 7.71 | 1.78 | -1.39 |
| C14 | 1.71 | -3.34 | -1.13 | -3.93 | -3.35 | 0.74 |
| O15 | 0.93 | -2.38 | -0.65 | -4.02 | -1.16 | 0.02 |
| C16 | -0.43 | -0.14 | 0.32 | 2.61 | -0.85 | -0.52 |
| H17 | -2.69 | 1.57 | 1.96 | -1.08 | 2.99 | 2.98 |
| H18 | -2.80 | -0.09 | 1.54 | 0.38 | 0.47 | 0.05 |
| H19 | -0.85 | 3.07 | 1.19 | -0.84 | 1.06 | 0.62 |
| H20 | 1.46 | 3.16 | 0.50 | 0.34 | 0.12 | 0.01 |
| H21 | 2.64 | 1.13 | -0.29 | -0.95 | 0.32 | 0.37 |
| H22 | 3.75 | -0.78 | -0.90 | -1.58 | -1.73 | -0.20 |
| H23 | 3.87 | -3.39 | -1.60 | -1.80 | 0.12 | 0.38 |
| H24 | 1.28 | -4.32 | -1.19 | -0.22 | 0.10 | -0.13 |
| H25 | -0.90 | -1.10 | 0.32 | -0.51 | -0.06 | -0.14 |

**[SiH3]CO/C=C/C1CC1**

Energy above the relaxed shape: 3.36 eV

| atom | x (Å) | y (Å) | z (Å) | Fx (eV/Å) | Fy (eV/Å) | Fz (eV/Å) |
| --- | --- | --- | --- | --- | --- | --- |
| Si1 | -0.62 | 3.63 | 1.41 | -2.65 | 0.82 | 5.31 |
| C2 | -0.74 | 1.96 | 0.91 | 3.97 | -5.88 | 5.16 |
| O3 | 0.63 | 1.39 | 0.55 | -1.55 | 1.70 | 0.45 |
| C4 | 0.72 | 0.10 | 0.17 | 5.67 | 3.18 | -2.01 |
| C5 | -0.13 | -0.85 | 0.07 | 0.27 | -0.35 | 0.29 |
| C6 | 0.34 | -2.15 | -0.32 | -2.00 | -3.39 | -1.19 |
| C7 | -0.18 | -2.57 | -1.88 | 2.27 | -1.50 | 3.42 |
| C8 | 1.27 | -2.50 | -1.46 | -0.92 | 4.22 | 0.47 |
| H9 | -2.15 | 3.97 | 1.98 | 1.99 | -0.44 | -0.76 |
| H10 | -0.43 | 4.41 | 0.38 | 0.95 | 2.57 | -3.06 |
| H11 | 0.27 | 3.82 | 2.62 | -0.26 | -0.10 | -0.86 |
| H12 | -1.02 | 1.18 | 1.92 | 0.28 | 2.46 | -2.59 |
| H13 | -1.33 | 1.64 | 0.19 | -3.15 | -0.98 | -3.37 |
| H14 | 1.86 | 0.09 | -0.32 | -2.93 | -0.70 | 1.54 |
| H15 | -1.08 | -0.64 | 0.45 | -1.76 | -0.37 | 0.43 |
| H16 | 0.15 | -2.93 | 0.53 | 0.43 | 1.01 | -1.99 |
| H17 | -0.60 | -1.72 | -2.37 | -0.22 | -0.08 | -0.52 |
| H18 | -0.40 | -3.60 | -1.95 | -1.37 | -0.22 | -0.55 |
| H19 | 2.01 | -3.20 | -1.24 | 0.57 | -2.01 | -0.23 |
| H20 | 1.73 | -1.61 | -1.87 | 0.40 | 0.07 | 0.06 |

**C=CCCCOO**

Energy above the relaxed shape: 7.27 eV

| atom | x (Å) | y (Å) | z (Å) | Fx (eV/Å) | Fy (eV/Å) | Fz (eV/Å) |
| --- | --- | --- | --- | --- | --- | --- |
| C1 | 2.05 | -0.25 | -1.03 | -2.60 | 2.65 | 8.17 |
| C2 | 1.22 | -1.06 | -0.21 | 5.55 | 1.18 | -8.31 |
| C3 | 0.59 | -0.61 | 1.03 | 0.40 | -12.28 | -2.67 |
| C4 | -0.75 | -0.86 | 0.59 | -5.03 | 9.74 | 6.89 |
| C5 | -1.49 | 0.31 | -0.21 | -1.39 | 1.86 | 3.31 |
| O6 | -1.14 | 1.73 | 0.51 | -1.45 | -2.80 | -1.75 |
| O7 | -1.62 | 2.72 | -0.53 | -8.02 | -2.29 | 3.29 |
| H8 | 2.59 | -0.22 | -1.85 | 1.75 | -1.74 | -4.48 |
| H9 | 2.41 | 0.77 | -0.57 | -1.04 | -1.48 | -0.20 |
| H10 | 1.15 | -1.96 | -1.07 | -1.12 | 1.03 | 3.57 |
| H11 | 0.88 | -1.66 | 1.64 | -0.66 | 3.55 | -0.03 |
| H12 | 0.73 | 0.30 | 1.25 | 1.78 | 6.48 | 2.41 |
| H13 | -1.20 | -1.65 | 0.41 | -2.68 | -8.09 | -2.64 |
| H14 | -1.45 | -0.83 | 1.78 | 1.47 | 0.35 | -2.71 |
| H15 | -2.65 | 0.44 | -0.44 | 2.26 | -1.08 | 1.36 |
| H16 | -1.07 | 0.29 | -1.12 | 1.75 | 0.77 | -3.13 |
| H17 | -0.80 | 2.82 | -0.70 | 9.04 | 2.14 | -3.06 |

**NC(=O)c1ccc(-c2cccs2)o1**

Energy above the relaxed shape: 0.41 eV

| atom | x (Å) | y (Å) | z (Å) | Fx (eV/Å) | Fy (eV/Å) | Fz (eV/Å) |
| --- | --- | --- | --- | --- | --- | --- |
| N1 | -2.16 | -0.06 | 2.77 | 0.00 | 0.01 | -0.06 |
| C2 | -2.81 | 0.33 | 1.64 | -0.04 | -0.01 | 0.02 |
| O3 | -3.99 | 0.62 | 1.60 | 0.05 | 0.00 | 0.00 |
| C4 | -1.97 | 0.39 | 0.43 | -0.03 | 0.00 | 0.01 |
| C5 | -2.28 | 0.75 | -0.84 | 0.01 | 0.01 | -0.03 |
| C6 | -1.08 | 0.62 | -1.59 | -0.03 | 0.01 | -0.01 |
| C7 | -0.12 | 0.19 | -0.72 | 0.00 | 0.02 | -0.09 |
| C8 | 1.28 | -0.12 | -0.87 | -0.54 | 0.16 | -0.14 |
| C9 | 2.16 | -0.55 | 0.10 | -2.19 | 0.53 | 0.09 |
| C10 | 3.38 | -0.73 | -0.46 | 5.39 | -2.38 | 4.54 |
| C11 | 3.56 | -0.48 | -1.74 | -0.41 | 0.73 | -2.75 |
| S12 | 2.07 | 0.04 | -2.39 | -0.45 | 0.20 | -0.38 |
| O13 | -0.65 | 0.05 | 0.52 | 0.03 | -0.01 | 0.01 |
| H14 | -2.70 | -0.16 | 3.61 | -0.01 | -0.01 | 0.03 |
| H15 | -1.20 | -0.34 | 2.75 | 0.01 | 0.00 | 0.01 |
| H16 | -3.25 | 1.06 | -1.18 | 0.00 | 0.00 | 0.01 |
| H17 | -0.93 | 0.82 | -2.64 | 0.00 | -0.01 | 0.02 |
| H18 | 1.86 | -0.72 | 1.12 | 0.17 | -0.04 | -0.04 |
| H19 | 4.30 | -1.11 | 0.19 | -1.98 | 0.82 | -1.43 |
| H20 | 4.43 | -0.55 | -2.37 | 0.01 | -0.04 | 0.18 |